## Bond lengths and angles, computed (isolated molecules, atoms numbered as in the SMILES, hydrogens last)

### COC[C@H]1C[C@@H]1c1ccc(C#N)cc1

bond: length (Å)
C1-O2: 1.411
O2-C3: 1.409
C3-C4: 1.503
C4-C5: 1.495
C5-C6: 1.509
C6-C7: 1.479
C7:C8: 1.396
C8:C9: 1.387
C9:C10: 1.395
C10-C11: 1.433
C11#N12: 1.158
C10:C13: 1.397
C13:C14: 1.385
C6-C4: 1.512
C14:C7: 1.398

angle: value (degrees)
C1-O2-C3: 113.2
O2-C3-C4: 113.8
C3-C4-C5: 118.8
C3-C4-C6: 119.8
C5-C4-C6: 60.2
C4-C5-C6: 60.4
C5-C6-C7: 121.2
C5-C6-C4: 59.3
C7-C6-C4: 120.8
C6-C7-C8: 119.5
C6-C7-C14: 122.1
C8-C7-C14: 118.4
C7-C8-C9: 121.2
C8-C9-C10: 119.7

### C=C[C@H](C)CCc1ccccc1

bond: length (Å)
C1=C2: 1.332
C2-C3: 1.499
C3-C4: 1.528
C3-C5: 1.530
C5-C6: 1.531
C6-C7: 1.505
C7:C8: 1.396
C8:C9: 1.389
C9:C10: 1.392
C10:C11: 1.389
C11:C12: 1.392
C12:C7: 1.394

angle: value (degrees)
C1-C2-C3: 125.0
C2-C3-C4: 110.2
C2-C3-C5: 111.0
C4-C3-C5: 109.9
C3-C5-C6: 114.1
C5-C6-C7: 112.6
C6-C7-C8: 120.4
C6-C7-C12: 121.2
C8-C7-C12: 118.4
C7-C8-C9: 121.0
C8-C9-C10: 120.1
C9-C10-C11: 119.5
C10-C11-C12: 120.1
C11-C12-C7: 120.9